**Computed conformers (isolated molecules, atoms numbered as in the SMILES, hydrogens last, ±0.1 kcal/mol)**

COC(=O)CC(=O)/C=C(\O)CN:

conformer: shape, energy above the lowest (kcal/mol)
- 1: C1-O2-C3-O4 -1°; O2-C3-C5-C6 -77°; C3-C5-C6-O7 137°; C5-C6-C8-C9 -178°; C8-C9-O10-H19 0°; hydrogen bond O10-H···O7 1.66 Å, 0.00
- 2: C1-O2-C3-O4 -4°; O2-C3-C5-C6 -84°; C3-C5-C6-O7 0°; C5-C6-C8-C9 179°; C8-C9-O10-H19 0°; hydrogen bond O10-H···O7 1.67 Å, 0.03
- 3: C1-O2-C3-O4 4°; O2-C3-C5-C6 81°; C3-C5-C6-O7 6°; C5-C6-C8-C9 -179°; C8-C9-O10-H19 1°; hydrogen bond O10-H···O7 1.67 Å, 0.05
- 4: C1-O2-C3-O4 0°; O2-C3-C5-C6 168°; C3-C5-C6-O7 -113°; C5-C6-C8-C9 180°; C8-C9-O10-H19 1°; hydrogen bond O10-H···O7 1.67 Å, 0.24
- 5: C1-O2-C3-O4 0°; O2-C3-C5-C6 166°; C3-C5-C6-O7 -108°; C5-C6-C8-C9 -180°; C8-C9-O10-H19 0°; hydrogen bond O10-H···O7 1.66 Å, 0.36

COC(=O)CC(=O)/C=C(\O)N(C)C:

- 1: C1-O2-C3-O4 -1°; O2-C3-C5-C6 -91°; C3-C5-C6-O7 140°; C5-C6-C8-C9 -179°; C8-C9-O10-H20 0°; hydrogen bond O10-H···O7 1.50 Å, 0.00
- 2: C1-O2-C3-O4 -1°; O2-C3-C5-C6 -92°; C3-C5-C6-O7 143°; C5-C6-C8-C9 -179°; C8-C9-O10-H20 1°; hydrogen bond O10-H···O7 1.50 Å, 0.02
- 3: C1-O2-C3-O4 -3°; O2-C3-C5-C6 -57°; C3-C5-C6-O7 -53°; C5-C6-C8-C9 179°; C8-C9-O10-H20 0°; hydrogen bond O10-H···O7 1.47 Å, 0.98
- 4: C1-O2-C3-O4 -3°; O2-C3-C5-C6 -109°; C3-C5-C6-O7 70°; C5-C6-C8-C9 178°; C8-C9-O10-H20 -1°; hydrogen bond O10-H···O7 1.47 Å, 1.04
- 5: C1-O2-C3-O4 -1°; O2-C3-C5-C6 147°; C3-C5-C6-O7 -81°; C5-C6-C8-C9 -178°; C8-C9-O10-H20 0°; hydrogen bond O10-H···O7 1.48 Å, 1.21

COC(=O)CC(=O)/C=C(/O)OC:

- 1: C1-O2-C3-O4 -2°; O2-C3-C5-C6 166°; C3-C5-C6-O7 118°; C5-C6-C8-C9 2°; C8-C9-O10-H19 -7°, 0.00
- 2: C1-O2-C3-O4 0°; O2-C3-C5-C6 24°; C3-C5-C6-O7 -115°; C5-C6-C8-C9 -5°; C8-C9-O10-H19 0°, 0.41
- 3: C1-O2-C3-O4 -5°; O2-C3-C5-C6 -84°; C3-C5-C6-O7 1°; C5-C6-C8-C9 -1°; C8-C9-O10-H19 0°, 1.03

COC(=O)CC(=O)/C=C(\O)OC:

- 1: C1-O2-C3-O4 1°; O2-C3-C5-C6 89°; C3-C5-C6-O7 -141°; C5-C6-C8-C9 179°; C8-C9-O10-H19 0°; hydrogen bond O10-H···O7 1.43 Å, 0.00
- 2: C1-O2-C3-O4 -4°; O2-C3-C5-C6 -66°; C3-C5-C6-O7 -32°; C5-C6-C8-C9 178°; C8-C9-O10-H19 0°; hydrogen bond O10-H···O7 1.56 Å, 1.80
- 3: C1-O2-C3-O4 178°; O2-C3-C5-C6 -85°; C3-C5-C6-O7 112°; C5-C6-C8-C9 179°; C8-C9-O10-H19 0°; hydrogen bond O10-H···O7 1.48 Å, 6.54